Reaction enthalpies from bond strengths, calculated (isolated molecules, 298.15 K, bond dissociation enthalpies in kJ/mol, machine-learned potential, ±1.9 kJ/mol)

NC(N)=O (urea) + C (methane) → CC(N)=O (acetamide) + N (ammonia); broken C-N in NC(N)=O (urea) 405.5, C-H in C (methane) 438.0; formed C-C in CC(N)=O (acetamide) 366.9, N-H in N (ammonia) 448.6; ΔH 843.5 - 815.5 = 28.0 kJ/mol

NCNC(=O)NCF + [H][H] (hydrogen) → N (ammonia) + CNC(=O)NCF; broken N-C in NCNC(=O)NCF 350.1, H-H in [H][H] (hydrogen) 435.4; formed N-H in N (ammonia) 448.6, C-H in CNC(=O)NCF 396.0; ΔH 785.5 - 844.6 = -59.1 kJ/mol

NCNC(=O)N[N+](=O)[O-] + C (methane) → CNC(=O)NCN + O=[NH+][O-]; broken N-N in NCNC(=O)N[N+](=O)[O-] 207.7, C-H in C (methane) 438.0; formed N-C in CNC(=O)NCN 373.8, N-H in O=[NH+][O-] 294.5; ΔH 645.7 - 668.3 = -22.6 kJ/mol